Tautomers, computed (isolated molecules, 298.15 K, machine-learned potential, ±1.4 kJ/mol)

tautomer A: tautomer B | ΔH (A to B) (kJ/mol) | ΔG (A to B) (kJ/mol)
- C=C(O)Oc1cc(SC)oc1SC: CSc1cc(OC(C)=O)c(SC)o1 | -112.7 | -114.6
- COC(O)=CSC: COC(=O)CSC | -102.2 | -102.6
- OCc1cc[nH]n1: OCc1ccn[nH]1 | 2.4 | 2.5